Tautomers (computed, isolated molecules, 298.15 K, machine-learned potential, ±0.016 eV)

tautomer A	tautomer B	ΔH (A to B) (eV)	ΔG (A to B) (eV)	B at equilibrium (%)
CON=C(O)NB(O)O	CONC(=O)NB(O)O	-0.368	-0.356	>99
CONC(O)=NB(O)O	CONC(=O)NB(O)O	-0.987	-0.977	>99
CONC(O)=NBr	CONC(=O)NBr	-0.346	-0.352	>99
CON=C(O)NBr	CONC(=O)NBr	-0.296	-0.290	>99
CONC(=N)O	CONC(N)=O	-0.666	-0.666	>99
CON=C(N)O	CONC(N)=O	-0.384	-0.375	>99
CP(C)N=C(O)NCO	CP(C)NC(=O)NCO	-0.562	-0.577	>99
CP(C)NC(O)=NCO	CP(C)NC(=O)NCO	-0.730	-0.750	>99
CP(C)N=C(O)NN	CP(C)NC(=O)NN	-0.582	-0.564	>99
CP(C)NC(O)=NN	CP(C)NC(=O)NN	-0.485	-0.486	>99
CS(=O)(=O)N=C(N)O	CS(=O)(=O)NC(N)=O	-0.229	-0.236	>99
CS(=O)(=O)NC(=N)O	CS(=O)(=O)NC(N)=O	-0.730	-0.729	>99